Effects of one substituent (calculated, gas phase, 298.15 K, ±3 kJ/mol)

**Bond dissociation enthalpy**

substituent: molecule; product; bond dissociation enthalpy (kJ/mol)
- benzyl: NC(=O)c1ncccc1Cc1ccccc1; NC(=O)c1nc[c]cc1Cc1ccccc1 + [H]; 474.0
- vinyl: C=Cc1cccnc1C(N)=O; C=Cc1c[c]cnc1C(N)=O + [H]; 475.0
- bromo: NC(=O)c1ncccc1Br; NC(=O)c1nc[c]cc1Br + [H]; 475.8
- chloro: NC(=O)c1ncccc1Cl; NC(=O)c1nc[c]cc1Cl + [H]; 475.9
- carbamoyl: NC(=O)c1cccnc1C(N)=O; NC(=O)c1c[c]cnc1C(N)=O + [H]; 476.5

**Deprotonation enthalpy**

substituent: molecule; product; deprotonation enthalpy (kJ/mol)
- nitro: COC(=O)c1cccc(S(=O)(=O)NC[N+](=O)[O-])c1; COC(=O)c1cccc(S(=O)(=O)[N-]C[N+](=O)[O-])c1; 1363.8
- fluoro: COC(=O)c1cccc(S(=O)(=O)NCF)c1; COC(=O)c1cccc(S(=O)(=O)[N-]CF)c1; 1391.7
- hydroxymethyl: COC(=O)c1cccc(S(=O)(=O)NCCO)c1; COC(=O)c1cccc(S(=O)(=O)[N-]CCO)c1; 1395.7
- acetyl: COC(=O)c1cccc(S(=O)(=O)NCC(C)=O)c1; COC(=O)c1cccc(S(=O)(=O)[N-]CC(C)=O)c1; 1400.7
- ethynyl: C#CCNS(=O)(=O)c1cccc(C(=O)OC)c1; C#CC[N-]S(=O)(=O)c1cccc(C(=O)OC)c1; 1407.3

**Hydrogenation of the C=N bond with [H][H]**

substituent: molecule; product; reaction enthalpy (kJ/mol)
- methoxymethyl: COCCC(=N)OCN; COCCC(N)OCN; -56.0
- methylsulfonyl: CS(=O)(=O)CC(=N)OCN; CS(=O)(=O)CC(N)OCN; -54.5
- phenoxy: N=C(COc1ccccc1)OCN; NCOC(N)COc1ccccc1; -44.4
- chloro: N=C(CCl)OCN; NCOC(N)CCl; -42.5
- dimethylamino: CN(C)CC(=N)OCN; CN(C)CC(N)OCN; -36.2